Geometry (calculated, gas phase, Å, at the energy minimum)

17
C6H8O3
H 2.435 0.918 0.594
C -1.818 -1.137 0.377
C -0.485 -0.638 0.820
H -0.156 -1.223 2.940
H 2.077 0.600 -1.949
H 1.329 2.122 -1.401
H -1.692 -1.879 -0.416
H 0.808 1.371 -2.930
H -2.332 -1.619 1.206
H -2.208 0.356 -0.786
O 1.348 -0.149 2.012
C 0.425 0.112 0.008
O -2.665 -0.087 -0.067
C 0.134 -0.753 2.019
C 1.152 1.178 -1.920
C 1.519 0.388 0.765
O 0.129 0.440 -1.272
SMILES: COc1cocc1CO